**Reaction thermochemistry, computed (isolated molecules, 298.15 K, ±0.5 kcal/mol)**

{"reaction": "NCCC(=O)S + chlorine (ClCl) = NCC(Cl)C(=O)S + hydrogen chloride (Cl)", "type": "chlorination of a saturated carbon", "delta_h_kcal_per_mol": -26.6, "delta_g_kcal_per_mol": -26.0}
{"reaction": "NCCC(=O)S + methane (C) = CCCN + O=CS", "type": "exchange of groups with methane", "delta_h_kcal_per_mol": 11.4, "delta_g_kcal_per_mol": 9.2}
{"reaction": "NCCC(=O)S + methane (C) = CCC(=O)S + methylamine (CN)", "type": "exchange of groups with methane", "delta_h_kcal_per_mol": 5.4, "delta_g_kcal_per_mol": 2.9}
{"reaction": "NCCC(=O)S + chlorine (ClCl) = NC(Cl)CC(=O)S + hydrogen chloride (Cl)", "type": "chlorination of a saturated carbon", "delta_h_kcal_per_mol": -34.2, "delta_g_kcal_per_mol": -33.3}